**Computed geometry and vibrations (gas phase, Å, at the energy minimum)**

**C[P@@](c1cnco1)[C@@H](/C=N/O)O[C@@H]1CN1, C8H12N3O3P**

27
C8H12N3O3P
H 2.488 -0.520 -1.002
N -2.918 -0.319 3.136
H -1.328 -0.446 -2.091
O 3.198 1.467 -2.099
H -1.454 -2.686 -3.243
H 0.188 -1.054 -3.738
C 1.280 1.699 1.896
H -0.296 -3.376 -1.999
H 3.206 2.347 -2.482
C 1.745 0.271 -0.956
H -1.269 -1.647 3.565
H -0.210 0.884 -0.413
P 0.802 -0.053 1.623
H 0.583 2.397 1.436
C -2.942 0.708 2.356
O -1.778 0.986 1.734
H 1.318 1.880 2.969
N 1.933 1.407 -1.500
C -0.909 0.007 2.179
C -1.613 -0.781 3.029
C -0.659 -2.512 -2.533
N 0.401 -1.532 -2.871
O -0.142 -1.189 -0.552
H -3.770 1.361 2.148
C -0.595 -1.213 -1.861
H 2.274 1.865 1.484
C 0.469 0.049 -0.213

Frequencies (harmonic, cm-1): 24, 41, 45, 56, 66, 103, 120, 145, 182, 186, 212, 232, 263, 302, 332, 374, 385, 410, 476, 493, 567, 595, 652, 660, 714, 789, 825, 859, 878, 886, 910, 917, 919, 927, 956, 960, 974, 979, 1012, 1092, 1107, 1119, 1130, 1136, 1147, 1157, 1222, 1243, 1247, 1267, 1274, 1291, 1326, 1328, 1331, 1429, 1443, 1469, 1473, 1513, 1518, 1592, 1690, 3023, 3042, 3124, 3135, 3138, 3142, 3147, 3240, 3274, 3278, 3526, 3842
Zero-point energy: 129.9 kcal/mol
Entropy at 298.15 K (vibrations below 60 cm^-1 counted as 60): 535.8 J/(mol K)
Rotational constants (GHz): 0.751, 0.367, 0.277

**C[P@@](c1cnco1)[C@@H](/C=N/O)O[C@H]1CN1, C8H12N3O3P**

27
C8H12N3O3P
N 3.061 0.278 -2.761
C -1.221 -1.746 -1.562
H 2.135 -0.460 4.340
H -0.832 -1.126 1.363
N -2.721 0.638 1.473
H -1.996 -2.215 -0.956
P 0.349 -1.784 -0.621
C 2.711 -0.757 -1.904
H 1.759 1.725 -3.619
C 1.937 0.870 -2.991
H -2.981 2.821 1.199
H -2.939 1.804 -0.328
C -0.100 -0.601 0.741
N 1.077 -0.561 2.813
C -2.668 1.909 0.711
C 1.377 -0.724 -1.653
C 1.098 -0.274 1.572
O -0.680 0.591 0.217
H 1.956 0.216 1.117
H -1.520 -0.729 -1.804
O 0.868 0.342 -2.369
H -0.873 1.680 1.989
H 3.437 -1.456 -1.529
H -2.972 0.814 2.439
C -1.440 1.256 1.168
H -1.095 -2.326 -2.474
O 2.275 -0.187 3.430

Frequencies (harmonic, cm-1): 24, 37, 44, 58, 65, 80, 138, 154, 168, 176, 212, 235, 265, 294, 342, 364, 414, 424, 457, 523, 549, 597, 654, 664, 722, 789, 820, 864, 879, 891, 902, 916, 927, 928, 958, 964, 974, 985, 1013, 1067, 1110, 1117, 1137, 1143, 1149, 1163, 1237, 1242, 1247, 1272, 1284, 1292, 1319, 1324, 1330, 1429, 1441, 1465, 1475, 1512, 1512, 1586, 1691, 3037, 3047, 3125, 3134, 3136, 3142, 3155, 3237, 3270, 3278, 3526, 3841
Zero-point energy: 130.0 kcal/mol
Entropy at 298.15 K (vibrations below 60 cm^-1 counted as 60): 536.5 J/(mol K)
Rotational constants (GHz): 0.629, 0.403, 0.319